## Conformers (computed, gas phase, atoms numbered as in the SMILES, hydrogens last, ±0.1 kcal/mol)

### COC(=O)[C@]1(C)[C@H](C(C)(C)C)[C@]1(N/C=N/O)C(F)(F)F

| conformer | shape | energy above the lowest (kcal/mol) |
| --- | --- | --- |
| 1 | C1-O2-C3-O4 3°; O2-C3-C5-C6 -70°; C5-C7-C8-C9 71°; C7-C12-N13-C14 -69°; C12-N13-C14-N15 -149° | 0.00 |
| 2 | C1-O2-C3-O4 3°; O2-C3-C5-C6 -73°; C5-C7-C8-C9 -51°; C7-C12-N13-C14 144°; C12-N13-C14-N15 154° | 0.76 |
| 3 | C1-O2-C3-O4 3°; O2-C3-C5-C6 -71°; C5-C7-C8-C9 -53°; C7-C12-N13-C14 -66°; C12-N13-C14-N15 9° | 1.41 |
| 4 | C1-O2-C3-O4 -2°; O2-C3-C5-C6 103°; C5-C7-C8-C9 74°; C7-C12-N13-C14 -69°; C12-N13-C14-N15 -150° | 1.73 |

### COC(=O)[C@]1(C)[C@H](C(C)(C)C)[C@]1(N/C=N\O)C(F)(F)F

| conformer | shape | energy above the lowest (kcal/mol) |
| --- | --- | --- |
| 1 | C1-O2-C3-O4 3°; O2-C3-C5-C6 -70°; C5-C7-C8-C9 -172°; C7-C12-N13-C14 -62°; C12-N13-C14-N15 -163° | 0.00 |
| 2 | C1-O2-C3-O4 3°; O2-C3-C5-C6 -73°; C5-C7-C8-C9 72°; C7-C12-N13-C14 139°; C12-N13-C14-N15 170° | 0.63 |
| 3 | C1-O2-C3-O4 -2°; O2-C3-C5-C6 103°; C5-C7-C8-C9 74°; C7-C12-N13-C14 -62°; C12-N13-C14-N15 -164° | 1.77 |

### COC(=O)[C@]1(C)[C@H](C(C)(C)C)[C@@]1(N/C=N/O)C(F)(F)F

| conformer | shape | energy above the lowest (kcal/mol) |
| --- | --- | --- |
| 1 | C1-O2-C3-O4 -1°; O2-C3-C5-C6 64°; C5-C7-C8-C9 84°; C7-C12-N13-C14 69°; C12-N13-C14-N15 -159°; hydrogen bond N13-H···O4 1.99 Å | 0.00 |
| 2 | C1-O2-C3-O4 3°; O2-C3-C5-C6 -76°; C5-C7-C8-C9 -47°; C7-C12-N13-C14 -158°; C12-N13-C14-N15 -145° | 1.23 |
| 3 | C1-O2-C3-O4 -1°; O2-C3-C5-C6 71°; C5-C7-C8-C9 91°; C7-C12-N13-C14 -154°; C12-N13-C14-N15 -142° | 1.28 |

### COC(=O)[C@]1(C)[C@H](C(C)(C)C)[C@@]1(N/C=N\O)C(F)(F)F

| conformer | shape | energy above the lowest (kcal/mol) |
| --- | --- | --- |
| 1 | C1-O2-C3-O4 -1°; O2-C3-C5-C6 67°; C5-C7-C8-C9 82°; C7-C12-N13-C14 73°; C12-N13-C14-N15 -170°; hydrogen bond N13-H···O4 2.02 Å | 0.00 |
| 2 | C1-O2-C3-O4 3°; O2-C3-C5-C6 -77°; C5-C7-C8-C9 -168°; C7-C12-N13-C14 -155°; C12-N13-C14-N15 -161° | 1.32 |
| 3 | C1-O2-C3-O4 -1°; O2-C3-C5-C6 71°; C5-C7-C8-C9 -153°; C7-C12-N13-C14 -151°; C12-N13-C14-N15 -157° | 1.45 |